**Reaction thermochemistry, computed (gas phase, 298.15 K, from a machine-learned potential, ±4 kJ/mol)**

| reaction | heat of reaction (kJ/mol) |
| --- | --- |
| FC(F)(F)OC=CC=Nc1ccccc1 + hydrogen chloride, Cl → FC(F)(F)OCC(Cl)C=Nc1ccccc1 | -41.3 |
| FC(F)(F)OC=CC=Nc1ccccc1 + bromine, BrBr → FC(F)(F)OC(Br)C(Br)C=Nc1ccccc1 | -87.3 |
| FC(F)(F)OC=CC=Nc1ccccc1 + chlorine, ClCl → FC(F)(F)OC=CC=Nc1cccc(Cl)c1 + hydrogen chloride, Cl | -122.9 |
| FC(F)(F)OC=CC=Nc1ccccc1 + water, O → OC(C=Nc1ccccc1)COC(F)(F)F | -35.8 |
| FC(F)(F)OC=CC=Nc1ccccc1 + water, O → OC(CC=Nc1ccccc1)OC(F)(F)F | -66.0 |
| FC(F)(F)OC=CC=Nc1ccccc1 + hydrogen bromide, Br → FC(F)(F)OC(Br)CC=Nc1ccccc1 | -49.4 |
| FC(F)(F)OC=CC=Nc1ccccc1 + hydrogen, [H][H] → FC(F)(F)OCCC=Nc1ccccc1 | -109.8 |
| FC(F)(F)OC=CC=Nc1ccccc1 + hydrogen bromide, Br → FC(F)(F)OCC(Br)C=Nc1ccccc1 | -52.2 |
| C=CC=C(N)C=O + methane, C → C=CC=C(C)N + formaldehyde, C=O | 63.3 |
| C=CC=C(N)C=O + methane, C → C=CC=CN + acetaldehyde, CC=O | 45.4 |
| C=CC=C(N)C=O + 1,3-butadiene, C=CC=C → NC(C=O)=CC1CC=CCC1 | -145.4 |
| C=CC=C(N)C=O + hydrogen chloride, Cl → CC(Cl)C=C(N)C=O | -55.1 |
| C=CC=C(N)C=O + hydroxylamine, NO → C=CC=C(N)C=NO + water, O | -49.3 |
| C=CC=C(N)C=O + hydrogen cyanide, C#N → C=CC=C(N)C(O)C#N | -24.7 |
| C=CC=C(N)C=O + methanol, CO → C=CC=C(N)C(O)OC | -25.4 |
| C=CC=C(N)C=O + ethylene, C=C → NC1(C=O)C=CCCC1 | -124.5 |
| CC(=O)Nc1[nH]ncc1CC=NO + nitric acid, O[N+](=O)[O-] → CC(=O)Nc1[nH]nc([N+](=O)[O-])c1CC=NO + water, O | -116.4 |
| CC(=O)Nc1[nH]ncc1CC=NO + chlorine, ClCl → CC(=O)Nc1[nH]nc(Cl)c1CC=NO + hydrogen chloride, Cl | -121.4 |
| CC(=O)Nc1[nH]ncc1CC=NO + water, O → acetic acid, CC(=O)O + Nc1[nH]ncc1CC=NO | 29.9 |
| CC(=O)Nc1[nH]ncc1CC=NO + hydrogen, [H][H] → CC(=O)Nc1[nH]ncc1CCNO | -60.4 |
| CC(=O)Nc1[nH]ncc1CC=NO + chlorine, ClCl → CC(=O)Nc1[nH]ncc1C(Cl)C=NO + hydrogen chloride, Cl | -108.3 |
| CC(=O)Nc1[nH]ncc1CC=NO + chlorine, ClCl → O=C(CCl)Nc1[nH]ncc1CC=NO + hydrogen chloride, Cl | -108.1 |
| CC(=O)Nc1[nH]ncc1CC=NO + methane, C → CC(=O)Nc1[nH]ncc1C + CC=NO | 23.9 |
| NCC1CC(Cc2ccccc2)OC1=O + methane, C → CC1CC(CN)C(=O)O1 + toluene, Cc1ccccc1 | 15.9 |
| NCC1CC(Cc2ccccc2)OC1=O + nitric acid, O[N+](=O)[O-] → NCC1CC(Cc2cccc([N+](=O)[O-])c2)OC1=O + water, O | -123.4 |
| NCC1CC(Cc2ccccc2)OC1=O + chlorine, ClCl → NCC1C(=O)OC(Cc2ccccc2)C1Cl + hydrogen chloride, Cl | -120.3 |
| NCC1CC(Cc2ccccc2)OC1=O + chlorine, ClCl → NCC1CC(Cc2ccc(Cl)cc2)OC1=O + hydrogen chloride, Cl | -119.3 |
| NCC1CC(Cc2ccccc2)OC1=O + chlorine, ClCl → NCC1(Cl)CC(Cc2ccccc2)OC1=O + hydrogen chloride, Cl | -116.9 |
| NCC1CC(Cc2ccccc2)OC1=O + chlorine, ClCl → NCC1CC(Cc2cccc(Cl)c2)OC1=O + hydrogen chloride, Cl | -123.6 |
| NCC1CC(Cc2ccccc2)OC1=O + methane, C → CC1CC(Cc2ccccc2)OC1=O + methylamine, CN | 26.0 |
| NCC1CC(Cc2ccccc2)OC1=O + nitric acid, O[N+](=O)[O-] → NCC1CC(Cc2ccccc2[N+](=O)[O-])OC1=O + water, O | -114.2 |